## Bonds broken and formed (computed, gas phase, 298.15 K, bond dissociation enthalpies in kJ/mol, ±2 kJ/mol)

C#CCC(C)(OC)OC + O (water) -> CO (methanol) + C#CCC(OC)OC
Broken: C-C in C#CCC(C)(OC)OC 375.2, O-H in O (water) 496.4
Formed: C-O in CO (methanol) 384.1, C-H in C#CCC(OC)OC 405.5
ΔH = 871.6 - 789.6 = 82.0 kJ/mol

C#CCC(OC)OC + C (methane) -> C#CCC(C)(OC)OC + [H][H] (hydrogen)
Broken: C-H in C#CCC(OC)OC 405.5, C-H in C (methane) 438.0
Formed: C-C in C#CCC(C)(OC)OC 375.2, H-H in [H][H] (hydrogen) 435.4
ΔH = 843.5 - 810.6 = 32.9 kJ/mol

C=CC(C)(OC)OC + O (water) -> C=C(O)C(C)(OC)OC + [H][H] (hydrogen)
Broken: C-H in C=CC(C)(OC)OC 462.2, O-H in O (water) 496.4
Formed: C-O in C=C(O)C(C)(OC)OC 467.6, H-H in [H][H] (hydrogen) 435.4
ΔH = 958.6 - 903.0 = 55.6 kJ/mol